# Computed enthalpies of isomers (gas phase, 298.15 K)

## C11H11NO5 (±0.3 kcal/mol)

isomer                                enthalpy above the lowest of these (kcal/mol)
CC(=O)OCO/C=C\c1ccc([N+](=O)[O-])cc1  0.0
CC(=O)OCO/C=C/c1ccc([N+](=O)[O-])cc1  1.2

## C3H9NOSi (±0.3 kcal/mol)

isomer            enthalpy above the lowest of these (kcal/mol)
N=C(CO)C[SiH3]    0.0
CC(=N)OC[SiH3]    1.3
OCC/N=C/[SiH3]    15.1
CC/C([SiH3])=N/O  28.1

## C15H28N6O2S (±0.3 kcal/mol)

isomer                                            enthalpy above the lowest of these (kcal/mol)
CO[C@@]1(C(C)(C)CSC)NCCCC[C@@H]1Cn1nnc(/C=N/O)n1  0.0
CO[C@@]1(C(C)(C)CSC)NCCCC[C@H]1Cn1nnc(/C=N/O)n1   2.6
CO[C@@]1(C(C)(C)CSC)NCCCC[C@@H]1Cn1nnc(/C=N\O)n1  2.9
CO[C@@]1(C(C)(C)CSC)NCCCC[C@H]1Cn1nnc(/C=N\O)n1   3.4

## C13H24N2 (±0.2 kcal/mol)

isomer                                    enthalpy above the lowest of these (kcal/mol)
C1CC[C@@H]2CC[C@@H]3CCN[C@@H]3[C@H]2CNC1  0.0
C1CC[C@@H]2CC[C@@H]3CCN[C@H]3[C@@H]2CNC1  0.8
C1CC[C@@H]2CC[C@H]3CCN[C@@H]3[C@@H]2CNC1  2.7

## C7H10O3 (±0.2 kcal/mol)

isomer                        enthalpy above the lowest of these (kcal/mol)
C=C[C@@H]1C[C@@H](C(=O)O)CO1  0.0
C=C[C@@H]1C[C@H](C(=O)O)CO1   0.5

## C8H15N3O2S (±0.6 kcal/mol)

isomer                                          enthalpy above the lowest of these (kcal/mol)
O=C(N[C@@H]1CCNCO1)NC1(S)CC1                    0.0
NC[C@@H]1C[C@]2(N)CCS[C@@H]2[C@H]1[N+](=O)[O-]  39.6
O/N=C\[C@@H]1CC[C@@H](S)CN(/C=N/O)C1            64.3

## C13H15N3O4S3 (±0.3 kcal/mol)

isomer                                                 enthalpy above the lowest of these (kcal/mol)
O=S(=O)(N[C@@H]1CC[C@H](S(=O)(=O)c2cccnc2)C1)c1cnsc1   0.0
O=S(=O)(N[C@@H]1CC[C@@H](S(=O)(=O)c2cccnc2)C1)c1cnsc1  2.6

## C3H7NO3S (±0.4 kcal/mol)

isomer                enthalpy above the lowest of these (kcal/mol)
CSN[C@@H](O)C(=O)O    0.0
CC(=O)CS(N)(=O)=O     2.1
CN(C(=O)O)[S@@](C)=O  2.7